# Conformers, calculated (gas phase, atoms numbered as in the SMILES, hydrogens last, ±0.4 kJ/mol)

## O=C(O)/C=C/[C@@]1(NCC[C@@H]2CCO[C@@H]3CSCC[C@@H]3C2)CCSC1

conformer: shape | ΔE (kJ/mol)
- 1: O1-C2-O3-H25 0°; O1-C2-C4-C5 -1°; C4-C5-C6-N7 129°; C5-C6-N7-C8 -56°; C6-N7-C8-C9 -172°; O13 on C14 equatorial; C20 on C19 axial | 0.0
- 2: O1-C2-O3-H25 0°; O1-C2-C4-C5 -5°; C4-C5-C6-N7 -129°; C5-C6-N7-C8 73°; C6-N7-C8-C9 -81°; O13 on C14 equatorial; C20 on C19 axial | 7.9
- 3: O1-C2-O3-H25 0°; O1-C2-C4-C5 -179°; C4-C5-C6-N7 -115°; C5-C6-N7-C8 71°; C6-N7-C8-C9 -176°; O13 on C14 equatorial; C20 on C19 axial | 9.1
- 4: O1-C2-O3-H25 0°; O1-C2-C4-C5 -4°; C4-C5-C6-N7 -113°; C5-C6-N7-C8 74°; C6-N7-C8-C9 -163° | 17.8
- 5: O1-C2-O3-H25 0°; O1-C2-C4-C5 -2°; C4-C5-C6-N7 -97°; C5-C6-N7-C8 -56°; C6-N7-C8-C9 -178°; O13 on C14 equatorial; C20 on C19 axial | 18.6

## O=C(O)/C=C/[C@@]1(NCC[C@H]2CCO[C@H]3CSCC[C@@H]3C2)CCSC1

- 1: O1-C2-O3-H25 0°; O1-C2-C4-C5 0°; C4-C5-C6-N7 128°; C5-C6-N7-C8 64°; C6-N7-C8-C9 -178°; O13 on C14 equatorial; C20 on C19 equatorial | 0.0
- 2: O1-C2-O3-H25 0°; O1-C2-C4-C5 2°; C4-C5-C6-N7 -4°; C5-C6-N7-C8 -72°; C6-N7-C8-C9 163°; O13 on C14 equatorial; C20 on C19 equatorial | 2.8
- 3: O1-C2-O3-H25 0°; O1-C2-C4-C5 -2°; C4-C5-C6-N7 -22°; C5-C6-N7-C8 -73°; C6-N7-C8-C9 175°; O13 on C14 equatorial; C20 on C19 equatorial | 3.2
- 4: O1-C2-O3-H25 0°; O1-C2-C4-C5 -179°; C4-C5-C6-N7 9°; C5-C6-N7-C8 69°; C6-N7-C8-C9 -169°; O13 on C14 equatorial; C20 on C19 equatorial | 7.4
- 5: O1-C2-O3-H25 0°; O1-C2-C4-C5 -1°; C4-C5-C6-N7 140°; C5-C6-N7-C8 -66°; C6-N7-C8-C9 -176° | 13.6

## C=CCc1cccc(-c2cccs2)c1

- 1: C1-C2-C3-C4 0°; C2-C3-C4-C5 92°; C7-C8-C9-C10 -151° | 0.0
- 2: C1-C2-C3-C4 1°; C2-C3-C4-C5 87°; C7-C8-C9-C10 152° | 0.2
- 3: C1-C2-C3-C4 119°; C2-C3-C4-C5 111°; C7-C8-C9-C10 25° | 0.6
- 4: C1-C2-C3-C4 -121°; C2-C3-C4-C5 72°; C7-C8-C9-C10 -26° | 0.8
- 5: C1-C2-C3-C4 120°; C2-C3-C4-C5 107°; C7-C8-C9-C10 152° | 0.9

## O=Cc1cc(/N=N/c2ccc(O)cc2)ccn1

- 1: O1-C2-C3-C4 -1°; C4-C5-N6-N7 173°; N6-N7-C8-C9 178°; C10-C11-O12-H22 -180° | 0.0
- 2: O1-C2-C3-C4 0°; C4-C5-N6-N7 173°; N6-N7-C8-C9 179°; C10-C11-O12-H22 1° | 0.0
- 3: O1-C2-C3-C4 -180°; C4-C5-N6-N7 164°; N6-N7-C8-C9 175°; C10-C11-O12-H22 180° | 18.2

## C/N=C(/C[SiH3])COC

- 1: N2-C3-C4-Si5 -98°; N2-C3-C6-O7 -173°; C3-C6-O7-C8 -175° | 0.0
- 2: N2-C3-C4-Si5 0°; N2-C3-C6-O7 53°; C3-C6-O7-C8 63° | 2.3
- 3: N2-C3-C4-Si5 89°; N2-C3-C6-O7 136°; C3-C6-O7-C8 -67° | 4.4
- 4: N2-C3-C4-Si5 94°; N2-C3-C6-O7 -42°; C3-C6-O7-C8 -66° | 6.0